Computed conformers (gas phase, atoms numbered as in the SMILES, hydrogens last, machine-learned potential, ±0.4 kJ/mol):

**CS[C@]12CCCC[C@@]1(/C=N/O)[C@@H](P(C)C)CC[C@H]2Cl**

conformer: shape | relative energy (kJ/mol)
1: C1-S2-C3-C4 -49°; C7-C8-C9-N10 121°; C9-N10-O11-H32 178°; C8-C12-P13-C14 108°; S2 on C3 equatorial; C18 on C3 axial; C9 on C8 axial; C12 on C8 equatorial; S2 on C3 axial; C4 on C3 equatorial; C7 on C8 axial; C9 on C8 equatorial; P13 on C12 equatorial; Cl19 on C18 axial | 0.0
2: C1-S2-C3-C4 -46°; C7-C8-C9-N10 -18°; C9-N10-O11-H32 -178°; C8-C12-P13-C14 102°; S2 on C3 equatorial; C18 on C3 axial; C9 on C8 axial; C12 on C8 equatorial; S2 on C3 axial; C4 on C3 equatorial; C7 on C8 axial; C9 on C8 equatorial; P13 on C12 equatorial; Cl19 on C18 axial | 2.0
3: C1-S2-C3-C4 30°; C7-C8-C9-N10 -12°; C9-N10-O11-H32 180°; C8-C12-P13-C14 -71°; S2 on C3 equatorial; C18 on C3 axial; C9 on C8 axial; C12 on C8 equatorial; S2 on C3 axial; C4 on C3 equatorial; C7 on C8 axial; C9 on C8 equatorial; P13 on C12 equatorial; Cl19 on C18 axial | 2.2
4: C1-S2-C3-C4 34°; C7-C8-C9-N10 133°; C9-N10-O11-H32 177°; C8-C12-P13-C14 -152°; S2 on C3 equatorial; C18 on C3 axial; C9 on C8 axial; C12 on C8 equatorial; S2 on C3 axial; C4 on C3 equatorial; C7 on C8 axial; C9 on C8 equatorial; P13 on C12 equatorial; Cl19 on C18 axial | 2.4

**C#CN1CC[C@H](C(F)(F)F)C1**

conformer: shape; relative energy (kJ/mol)
1: C5-C6-C7-F8 66°; 0.0
2: C5-C6-C7-F8 58°; 1.3

**O=C[C@H]1[C@H]2CCN[C@@H]2C[C@H]1C(=O)O**

conformer: shape | relative energy (kJ/mol)
1: O1-C2-C3-C4 -93°; C9-C10-C11-O12 -9°; C10-C11-O13-H26 180° | 0.0
2: O1-C2-C3-C4 -93°; C9-C10-C11-O12 -10°; C10-C11-O13-H26 180° | 3.3
3: O1-C2-C3-C4 -90°; C9-C10-C11-O12 166°; C10-C11-O13-H26 -178° | 3.5
4: O1-C2-C3-C4 -89°; C9-C10-C11-O12 166°; C10-C11-O13-H26 -179° | 6.3
5: O1-C2-C3-C4 97°; C9-C10-C11-O12 1°; C10-C11-O13-H26 -179° | 8.3

**O=C[C@H]1[C@H]2CCN[C@@H]2C[C@@H]1C(=O)O**

1: O1-C2-C3-C4 -108°; C9-C10-C11-O12 -119°; C10-C11-O13-H26 -179° | 0.0
2: O1-C2-C3-C4 -103°; C9-C10-C11-O12 1°; C10-C11-O13-H26 -179° | 3.6
3: O1-C2-C3-C4 -102°; C9-C10-C11-O12 107°; C10-C11-O13-H26 178° | 10.3
4: O1-C2-C3-C4 99°; C9-C10-C11-O12 -15°; C10-C11-O13-H26 177° | 11.6
5: O1-C2-C3-C4 -2°; C9-C10-C11-O12 110°; C10-C11-O13-H26 179° | 13.4

**O=C[C@H]1[C@@H]2CCN[C@H]2C[C@H]1C(=O)O**

1: O1-C2-C3-C4 165°; C9-C10-C11-O12 96°; C10-C11-O13-H26 177° | 0.0
2: O1-C2-C3-C4 18°; C9-C10-C11-O12 101°; C10-C11-O13-H26 176° | 1.6
3: O1-C2-C3-C4 17°; C9-C10-C11-O12 -113°; C10-C11-O13-H26 179° | 2.1
4: O1-C2-C3-C4 -16°; C9-C10-C11-O12 16°; C10-C11-O13-H26 -176° | 2.6
5: O1-C2-C3-C4 -137°; C9-C10-C11-O12 -107°; C10-C11-O13-H26 180° | 5.4

**CP(C)C[C@H](C#N)C1CC1**

1: C1-P2-C4-C5 91°; P2-C4-C5-C6 -64°; C4-C5-C8-C9 154° | 0.0
2: C1-P2-C4-C5 79°; P2-C4-C5-C6 -169°; C4-C5-C8-C9 83° | 0.8
3: C1-P2-C4-C5 -94°; P2-C4-C5-C6 -173°; C4-C5-C8-C9 -92° | 1.1
4: C1-P2-C4-C5 -178°; P2-C4-C5-C6 -68°; C4-C5-C8-C9 -155° | 4.4
5: C1-P2-C4-C5 -57°; P2-C4-C5-C6 -80°; C4-C5-C8-C9 -85° | 5.8